A relaxed molecule, calculated positions (Å). Atoms in the order of the SMILES, hydrogens last

N#Cc1ccc(C[C@H](F)Oc2ccccc2)cc1:

Triple bond: N1#C2
Aromatic bonds: C3:C4, C3:C18, C4:C5, C5:C6, C6:C17, C11:C12, C11:C16, C12:C13, C13:C14, C14:C15, C15:C16, C17:C18

Angles: N1–C2–C3 180°, C2–C3–C4 120°, C2–C3–C18 120°, C4–C3–C18 120°, C3–C4–C5 120°, C4–C5–C6 121°, C5–C6–C7 121°, C5–C6–C17 119°, C7–C6–C17 120°, C6–C7–C8 112°, C7–C8–F9 108°, C7–C8–O10 108°, F9–C8–O10 110°, C8–O10–C11 118°, O10–C11–C12 116°, O10–C11–C16 124°, C12–C11–C16 121°, C11–C12–C13 120°, C12–C13–C14 120°, C13–C14–C15 119°, C14–C15–C16 121°, C11–C16–C15 119°, C6–C17–C18 121°, C3–C18–C17 120°

atom	x (Å)	y (Å)	z (Å)
N1	-5.322	0.715	-2.788
C2	-4.261	0.306	-2.566
C3	-2.949	-0.200	-2.286
C4	-2.747	-1.036	-1.185
C5	-1.476	-1.521	-0.916
C6	-0.396	-1.187	-1.735
C7	0.987	-1.676	-1.412
C8	1.686	-0.759	-0.432
F9	2.996	-1.188	-0.292
O10	1.037	-0.840	0.782
C11	1.246	0.175	1.691
C12	0.265	0.319	2.667
C13	0.399	1.308	3.629
C14	1.500	2.159	3.617
C15	2.473	2.002	2.639
C16	2.360	1.005	1.672
C17	-0.613	-0.355	-2.833
C18	-1.879	0.140	-3.114
H19	-3.581	-1.297	-0.553
H20	-1.314	-2.161	-0.061
H21	1.598	-1.725	-2.312
H22	0.959	-2.668	-0.963
H23	1.732	0.276	-0.780
H24	-0.587	-0.345	2.653
H25	-0.364	1.418	4.388
H26	1.600	2.930	4.365
H27	3.338	2.649	2.627
H28	3.142	0.866	0.941
H29	0.215	-0.094	-3.479
H30	-2.043	0.782	-3.966